# Conformers, calculated (gas phase, atoms numbered as in the SMILES, hydrogens last, ±0.1 kcal/mol)

## CN(C)[C@@H]1CC[C@H](C(=O)O)CC1

conformer: shape | relative energy (kcal/mol)
1: C1-N2-C4-C5 -72°; C6-C7-C8-O9 6°; C7-C8-O10-H25 -178°; N2 on C4 equatorial; C8 on C7 axial | 0.00
2: C1-N2-C4-C5 -71°; C6-C7-C8-O9 -130°; C7-C8-O10-H25 178°; N2 on C4 equatorial; C8 on C7 axial | 0.03
3: C1-N2-C4-C5 178°; C6-C7-C8-O9 -135°; C7-C8-O10-H25 178°; N2 on C4 equatorial; C8 on C7 axial | 0.24
4: C1-N2-C4-C5 -73°; C6-C7-C8-O9 -108°; C7-C8-O10-H25 -178° | 4.86
5: C1-N2-C4-C5 53°; C6-C7-C8-O9 -29°; C7-C8-O10-H25 176° | 4.88

## C[C@]1(O)[C@H](N)[C@H]1CN[C@H]1CC[C@H]2CCC[C@@H]21

1: C1-C2-O3-H20 102°; C2-C4-N5-H22 86°; C4-C6-C7-N8 127°; C6-C7-N8-C9 176°; C7-N8-C9-C10 71°; hydrogen bond O3-H···N8 2.04 Å | 0.00
2: C1-C2-O3-H20 105°; C2-C4-N5-H22 -155°; C4-C6-C7-N8 123°; C6-C7-N8-C9 65°; C7-N8-C9-C10 62°; hydrogen bond O3-H···N8 1.98 Å | 0.57
3: C1-C2-O3-H20 167°; C2-C4-N5-H22 88°; C4-C6-C7-N8 26°; C6-C7-N8-C9 172°; C7-N8-C9-C10 167°; hydrogen bond O3-H···N8 1.93 Å | 0.98
4: C1-C2-O3-H20 100°; C2-C4-N5-H22 -53°; C4-C6-C7-N8 128°; C6-C7-N8-C9 177°; C7-N8-C9-C10 72°; hydrogen bond O3-H···N8 2.05 Å | 1.99

## C[C@]1(O)[C@H](N)[C@H]1CN[C@H]1CC[C@@H]2CCC[C@H]21

1: C1-C2-O3-H20 101°; C2-C4-N5-H22 66°; C4-C6-C7-N8 127°; C6-C7-N8-C9 -179°; C7-N8-C9-C10 76°; hydrogen bond O3-H···N8 2.03 Å | 0.00
2: C1-C2-O3-H20 101°; C2-C4-N5-H22 -155°; C4-C6-C7-N8 129°; C6-C7-N8-C9 171°; C7-N8-C9-C10 -53°; hydrogen bond O3-H···N8 2.06 Å | 1.29
3: C1-C2-O3-H20 -66°; C2-C4-N5-H22 -150°; C4-C6-C7-N8 138°; C6-C7-N8-C9 60°; C7-N8-C9-C10 74° | 1.45
4: C1-C2-O3-H20 105°; C2-C4-N5-H22 -137°; C4-C6-C7-N8 121°; C6-C7-N8-C9 69°; C7-N8-C9-C10 73°; hydrogen bond O3-H···N8 1.96 Å | 1.77
5: C1-C2-O3-H20 -62°; C2-C4-N5-H22 -145°; C4-C6-C7-N8 -79°; C6-C7-N8-C9 178°; C7-N8-C9-C10 76° | 1.98